# Conformers (calculated, gas phase, atoms numbered as in the SMILES, hydrogens last, ±0.1 kcal/mol)

## CC#CCOC(C)=N

| conformer | shape | ΔE (kcal/mol) |
| --- | --- | --- |
| 1 | C3-C4-O5-C6 -180°; C4-O5-C6-C7 -180° | 0.00 |
| 2 | C3-C4-O5-C6 179°; C4-O5-C6-C7 -180° | 0.01 |
| 3 | C3-C4-O5-C6 179°; C4-O5-C6-C7 180° | 0.01 |
| 4 | C3-C4-O5-C6 71°; C4-O5-C6-C7 177° | 2.08 |
| 5 | C3-C4-O5-C6 -71°; C4-O5-C6-C7 -178° | 2.11 |

## CC(=N)OCBr

| conformer | shape | ΔE (kcal/mol) |
| --- | --- | --- |
| 1 | C1-C2-O4-C5 -180°; C2-O4-C5-Br6 178° | 0.00 |
| 2 | C1-C2-O4-C5 175°; C2-O4-C5-Br6 78° | 0.49 |
| 3 | C1-C2-O4-C5 -18°; C2-O4-C5-Br6 -76° | 2.63 |
| 4 | C1-C2-O4-C5 179°; C2-O4-C5-Br6 -179° | 3.72 |
| 5 | C1-C2-O4-C5 -19°; C2-O4-C5-Br6 -75° | 5.24 |

## CC(=N)OCC(C)(C)C

| conformer | shape | ΔE (kcal/mol) |
| --- | --- | --- |
| 1 | C1-C2-O4-C5 180°; C2-O4-C5-C6 180°; O4-C5-C6-C7 61° | 0.00 |
| 2 | C1-C2-O4-C5 -178°; C2-O4-C5-C6 109°; O4-C5-C6-C7 179° | 1.09 |
| 3 | C1-C2-O4-C5 177°; C2-O4-C5-C6 102°; O4-C5-C6-C7 58° | 3.84 |

## CC(=N)OCC(C)C

| conformer | shape | ΔE (kcal/mol) |
| --- | --- | --- |
| 1 | C1-C2-O4-C5 -180°; C2-O4-C5-C6 -177°; O4-C5-C6-C7 -175° | 0.00 |
| 2 | C1-C2-O4-C5 179°; C2-O4-C5-C6 -83°; O4-C5-C6-C7 -59° | 0.30 |
| 3 | C1-C2-O4-C5 179°; C2-O4-C5-C6 178°; O4-C5-C6-C7 -62° | 0.31 |
| 4 | C1-C2-O4-C5 -178°; C2-O4-C5-C6 110°; O4-C5-C6-C7 -62° | 1.22 |
| 5 | C1-C2-O4-C5 -179°; C2-O4-C5-C6 109°; O4-C5-C6-C7 62° | 1.48 |

## CC(=N)OCC(F)(F)F

| conformer | shape | ΔE (kcal/mol) |
| --- | --- | --- |
| 1 | C1-C2-O4-C5 179°; C2-O4-C5-C6 178°; O4-C5-C6-F7 60° | 0.00 |
| 2 | C1-C2-O4-C5 -176°; C2-O4-C5-C6 103°; O4-C5-C6-F7 -59° | 0.91 |
| 3 | C1-C2-O4-C5 180°; C2-O4-C5-C6 -180°; O4-C5-C6-F7 60° | 3.80 |
| 4 | C1-C2-O4-C5 174°; C2-O4-C5-C6 93°; O4-C5-C6-F7 178° | 4.66 |
| 5 | C1-C2-O4-C5 17°; C2-O4-C5-C6 91°; O4-C5-C6-F7 180° | 6.52 |

## CC(=N)OCC=O

| conformer | shape | ΔE (kcal/mol) |
| --- | --- | --- |
| 1 | C1-C2-O4-C5 -178°; C2-O4-C5-C6 -70°; O4-C5-C6-O7 177° | 0.00 |
| 2 | C1-C2-O4-C5 -180°; C2-O4-C5-C6 -178°; O4-C5-C6-O7 1° | 1.76 |
| 3 | C1-C2-O4-C5 -180°; C2-O4-C5-C6 178°; O4-C5-C6-O7 175° | 3.88 |
| 4 | C1-C2-O4-C5 179°; C2-O4-C5-C6 -71°; O4-C5-C6-O7 164° | 3.93 |